## Calculated geometry (isolated molecules, Å, at the energy minimum)

### C#CCC(C)(C)Cc1ccccc1, C13H16

Rotational constants (GHz): 1.313, 0.572, 0.449

29
C#CCC(C)(C)Cc1ccccc1 C13H16
C -0.664 1.855 -1.008
C 1.320 -1.413 0.455
C -1.265 0.723 -0.181
H -2.520 2.035 0.993
H 1.874 1.909 0.741
H -3.303 1.407 -0.459
C 2.074 0.860 0.558
H 0.294 1.569 -1.441
H -0.507 2.741 -0.390
C -2.519 -2.615 0.091
H -0.462 -0.776 -1.518
H 4.626 -1.210 -0.275
H -0.854 -0.403 1.602
H -0.310 1.267 1.657
H 2.805 -2.874 -0.051
C 3.359 0.454 0.216
C 2.604 -1.825 0.113
C 3.627 -0.892 -0.011
C -0.361 0.379 1.022
H -3.083 0.360 0.946
C -2.626 1.155 0.358
H -2.953 -3.458 0.567
H -1.339 2.129 -1.821
H -2.062 -0.200 -1.955
C -2.032 -1.660 -0.462
H 4.150 1.185 0.131
C 1.035 -0.064 0.676
C -1.435 -0.494 -1.110
H 0.528 -2.144 0.556

### C=Cc1cc(C#N)cc(O)n1, C8H6N2O

Rotational constants (GHz): 1.713, 0.837, 0.562

17
C=Cc1cc(C#N)cc(O)n1 C8H6N2O
O -2.234 1.742 0.915
H -2.631 1.084 1.497
C 0.692 1.294 -1.110
C 0.494 -2.057 0.551
N -0.882 -0.080 0.705
C 0.194 -0.677 0.155
C -0.409 1.915 -0.549
C -0.231 -2.753 1.428
H -0.690 2.928 -0.791
C 1.008 -0.023 -0.760
C -1.157 1.159 0.359
H -1.098 -2.312 1.897
N 2.171 2.566 -2.820
H 0.034 -3.767 1.686
H 1.865 -0.517 -1.191
H 1.363 -2.503 0.084
C 1.510 2.000 -2.056

### [SiH3][C@@H]1CC[C@@H]1c1cccs1, C8H12SSi

Rotational constants (GHz): 1.753, 0.680, 0.636

22
[SiH3][C@@H]1CC[C@@H]1c1cccs1 C8H12SSi
S -1.634 -1.263 -1.692
H -0.176 -0.341 3.350
H -1.835 0.483 1.732
H 1.193 -0.515 -3.777
Si -0.466 2.072 0.457
C 1.000 -0.713 1.538
H 1.428 -1.635 1.921
C 0.825 -0.604 -1.593
C -0.303 -0.825 0.719
H 1.763 -0.164 0.988
C -0.810 -1.042 -3.177
H -0.900 -1.657 1.098
H 1.806 -0.341 -1.228
H -1.257 2.138 -0.787
C -0.792 0.493 1.410
C -0.229 -0.886 -0.767
C 0.494 -0.695 -2.975
H -0.831 3.214 1.323
C 0.260 0.217 2.522
H 0.971 2.188 0.127
H -1.324 -1.184 -4.111
H 0.816 1.063 2.923

### CC(=O)/C=C/[C@@H](C=O)Oc1ccccc1, C12H12O3

Rotational constants (GHz): 0.739, 0.384, 0.284

27
CC(=O)/C=C/[C@@H](C=O)Oc1ccccc1 C12H12O3
C -0.834 1.379 -0.346
C -0.482 -2.785 -2.672
C 1.814 1.770 3.229
C -1.059 -1.448 -0.297
H 0.091 -0.846 -3.423
C 2.176 0.883 2.065
O -0.351 0.603 -1.416
O -1.476 3.683 -0.231
C -0.286 -1.416 -2.586
H -1.129 -4.564 -1.650
H -1.628 -3.367 0.457
H -0.247 2.097 1.630
O 3.210 0.244 2.053
C 0.089 1.442 0.835
C -1.028 2.788 -0.897
C -0.580 -0.750 -1.399
H 1.586 0.148 0.106
C 1.253 0.793 0.909
H 0.870 1.455 3.673
H -0.253 -3.298 -3.595
H 2.603 1.711 3.971
C -1.258 -2.825 -0.401
H -1.255 -0.951 0.640
H 1.696 2.803 2.901
H -1.823 1.030 -0.028
C -0.974 -3.497 -1.580
H -0.724 2.916 -1.949

### COC(=O)N1CCC(OC)CC1, C8H15NO3

Rotational constants (GHz): 2.433, 0.508, 0.460

27
COC(=O)N1CCC(OC)CC1 C8H15NO3
H -0.650 1.822 -0.726
H -1.417 1.627 0.861
O -0.315 1.005 2.806
H -2.495 0.153 -0.882
C -1.505 0.066 -3.428
H -1.149 -1.796 -1.728
H -2.275 0.702 -2.985
H 0.558 -1.890 0.016
N 0.453 0.764 0.670
O 1.708 0.089 2.406
H 2.817 -0.476 3.984
C -0.656 -0.865 -1.421
C 0.696 -1.177 -0.799
C 0.536 0.644 2.019
C -1.542 -0.117 -0.426
H -1.764 -0.780 0.413
H 1.055 -0.556 4.269
H 2.282 -0.138 0.253
H 1.338 -1.637 -1.551
H 1.561 0.772 -1.078
C 1.352 0.088 -0.255
C -0.834 1.127 0.095
O -0.389 -0.089 -2.582
H -1.149 0.535 -4.341
H 1.873 1.014 4.257
H -1.950 -0.903 -3.672
C 1.864 0.017 3.824

### CN=C(C)C, C4H9N

Rotational constants (GHz): 8.402, 3.979, 2.842

14
CN=C(C)C C4H9N
C -0.941 -0.310 1.730
N 0.133 0.448 1.105
C 0.342 0.256 -0.137
C 1.436 1.027 -0.810
H -1.897 -0.160 1.223
H 1.923 1.683 -0.096
H -1.488 -0.377 -1.069
H -1.047 0.009 2.762
H -0.037 -0.758 -2.001
H 2.171 0.344 -1.241
C -0.448 -0.699 -0.997
H 1.030 1.618 -1.632
H -0.726 -1.382 1.725
H -0.452 -1.699 -0.562